Computed electron affinities of radicals (isolated molecules, 298.15 K, ±0.02 eV)

| radical | anion | electron affinity (eV) |
| --- | --- | --- |
| CC(=O)O[CH]C(=O)NCCN | CC(=O)O[CH-]C(=O)NCCN | 1.673 |
| CC(=O)OCC(=O)NCC[NH] | CC(=O)OCC(=O)NCC[NH-] | 1.721 |
| Cc1ccc2c(C[O])c[nH]c2c1 | Cc1ccc2c(C[O-])c[nH]c2c1 | 1.989 |
| C=NC(=O)[CH]C(C)(C)C | C=NC(=O)[CH-]C(C)(C)C | 2.131 |
| O=C([CH]O)CC(O)C(F)F | O=C([CH-]O)CC(O)C(F)F | 2.177 |
| [CH2]C(=O)OCC(=O)NCCN | [CH2-]C(=O)OCC(=O)NCCN | 2.469 |
| Cc1ccc2c(c1)[N]C=C2CO | Cc1ccc2c(CO)c[n-]c2c1 | 2.591 |
| [CH2]C(=O)Nc1ncc(C(=O)OC=O)nc1N | [CH2-]C(=O)Nc1ncc(C(=O)OC=O)nc1N | 2.883 |
| O=C([CH]C(O)C(F)F)CO | O=C([CH-]C(O)C(F)F)CO | 2.957 |
| CC(=O)OCC(=O)[N]CCN | CC(=O)OCC(=O)[N-]CCN | 3.108 |
| CC(=O)Nc1ncc(C(=O)OC=O)nc1[NH] | CC(=O)Nc1ncc(C(=O)OC=O)nc1[NH-] | 3.241 |
| CC([O])(C#N)c1ccncc1 | CC([O-])(C#N)c1ccncc1 | 3.362 |
| [O]C(CC(=O)CO)C(F)F | O=C(CO)CC([O-])C(F)F | 3.397 |
| CC(=O)[N]c1ncc(C(=O)OC=O)nc1N | CC(=O)[N-]c1ncc(C(=O)OC=O)nc1N | 3.584 |